**Electron affinities of radicals, computed (gas phase, 298.15 K, ±0.6 kcal/mol)**

radical,anion,electron affinity (kcal/mol)
CSNC(=O)[N]N(C)C,CSNC(=O)[N-]N(C)C,42.5
C#Cc1cccc(C(=O)[CH]OC)c1,C#Cc1cccc(C(=O)[CH-]OC)c1,43.9
COC(=O)[C]1CCC(=O)C(C(=O)OC)C1,COC(=O)[C-]1CCC(=O)C(C(=O)OC)C1,46.0
COC(=O)C1C[CH]C(=O)C(C(=O)OC)C1,COC(=O)C1C[CH-]C(=O)C(C(=O)OC)C1,47.7
CS[N]C(=O)NN(C)C,CS[N-]C(=O)NN(C)C,49.9
O=C([CH]c1ccc(F)cc1)NCB(O)O,O=C([CH-]c1ccc(F)cc1)NCB(O)O,55.0
[C]#COC,[C-]#COC,58.2
COC(=O)[C]1CC(C(=O)OC)CCC1=O,COC(=O)[C-]1CC(C(=O)OC)CCC1=O,61.5
O=C(Cc1ccc(F)cc1)[N]CB(O)O,O=C(Cc1ccc(F)cc1)[N-]CB(O)O,76.2
[O]B(O)CNC(=O)Cc1ccc(F)cc1,O=C(Cc1ccc(F)cc1)NCB([O-])O,80.6
[C]#Cc1cccc(C(=O)COC)c1,[C-]#Cc1cccc(C(=O)COC)c1,80.6